A relaxed molecule: computed positions (Å); atoms in no particular order

| atom | x (Å) | y (Å) | z (Å) |
| --- | --- | --- | --- |
| H1 | -0.129 | -2.507 | -2.251 |
| H2 | 3.024 | -0.331 | 1.493 |
| H3 | 0.363 | 2.733 | 2.007 |
| H4 | 3.256 | 1.406 | 1.201 |
| H5 | -3.583 | 0.580 | 0.764 |
| C6 | 1.122 | -1.099 | -1.260 |
| P7 | 0.957 | 0.704 | 0.886 |
| H8 | -0.537 | 2.501 | 0.491 |
| H9 | -1.049 | -2.070 | 0.141 |
| C10 | -1.379 | -1.603 | -0.788 |
| C11 | 0.441 | 2.424 | 0.966 |
| H12 | 1.859 | -1.305 | -2.038 |
| C13 | 1.239 | 0.386 | -0.875 |
| H14 | -2.181 | -2.234 | -1.185 |
| O15 | 0.015 | -0.236 | 1.542 |
| H16 | 1.148 | 3.072 | 0.447 |
| H17 | 0.517 | 0.975 | -1.440 |
| H18 | -0.537 | -0.839 | -2.606 |
| C19 | -3.017 | -0.345 | 0.713 |
| C20 | -2.039 | -0.292 | -0.427 |
| H21 | -2.441 | -0.480 | 1.628 |
| C22 | -0.246 | -1.519 | -1.803 |
| H23 | 2.234 | 0.768 | -1.111 |
| H24 | 1.381 | -1.735 | -0.410 |
| O25 | -1.819 | 0.739 | -1.034 |
| H26 | 2.496 | 0.840 | 2.708 |
| H27 | -3.690 | -1.194 | 0.605 |
| C28 | 2.596 | 0.660 | 1.639 |

Bonds of each atom but hydrogen, with their lengths:
C6: H12 1.091, C13 1.539, C22 1.531, H24 1.093
P7: C11 1.798, C13 1.812, O15 1.484, C28 1.804
C10: H9 1.091, H14 1.095, C20 1.512, C22 1.523
C11: H3 1.089, P7 1.798, H8 1.090, H16 1.090
C13: C6 1.539, P7 1.812, H17 1.090, H23 1.092
O15: P7 1.484
C19: H5 1.086, C20 1.503, H21 1.090, H27 1.089
C20: C10 1.512, C19 1.503, O25 1.216
C22: H1 1.091, C6 1.531, C10 1.523, H18 1.092
O25: C20 1.216
C28: H2 1.089, H4 1.088, P7 1.804, H26 1.089

Double bonds: P7=O15, C20=O25

SMILES: CC(=O)CCCCP(C)(C)=O

Atoms in the order of the SMILES: C19, C20, O25, C10, C22, C6, C13, P7, C11, C28, O15